Reaction enthalpies from bond strengths (computed, gas phase, 298.15 K, bond dissociation enthalpies in kJ/mol, machine-learned potential, ±2 kJ/mol)

COC(=O)C(C)CO + Cl -> CC(CO)C(=O)OCCl + [H][H]: ΔH 67.1 kJ/mol
  broken: C-H in COC(=O)C(C)CO 424.2, Cl-H in Cl 431.1
  formed: C-Cl in CC(CO)C(=O)OCCl 352.8, H-H in [H][H] 435.4